# Computed conformers (gas phase, atoms numbered as in the SMILES, hydrogens last, ±0.4 kJ/mol)

## O=C[C@H](/C=C\CF)C(F)F

conformer: shape, energy above the lowest (kJ/mol)
1: O1-C2-C3-C4 136°; C2-C3-C4-C5 83°; C4-C5-C6-F7 -15°; C2-C3-C8-F9 72°, 0.0
2: O1-C2-C3-C4 -10°; C2-C3-C4-C5 151°; C4-C5-C6-F7 16°; C2-C3-C8-F9 -60°, 0.7
3: O1-C2-C3-C4 -27°; C2-C3-C4-C5 -42°; C4-C5-C6-F7 -31°; C2-C3-C8-F9 -54°, 2.2
4: O1-C2-C3-C4 149°; C2-C3-C4-C5 -47°; C4-C5-C6-F7 128°; C2-C3-C8-F9 73°, 3.6
5: O1-C2-C3-C4 -135°; C2-C3-C4-C5 93°; C4-C5-C6-F7 -131°; C2-C3-C8-F9 179°, 6.8

## O=C[C@H](/C=C/CF)[C@@H]1CO1

1: O1-C2-C3-C4 131°; C2-C3-C4-C5 -133°; C4-C5-C6-F7 -1°; C2-C3-C8-C9 -93°, 0.0
2: O1-C2-C3-C4 -123°; C2-C3-C4-C5 111°; C4-C5-C6-F7 -120°; C2-C3-C8-C9 146°, 0.6
3: O1-C2-C3-C4 120°; C2-C3-C4-C5 117°; C4-C5-C6-F7 2°; C2-C3-C8-C9 -90°, 0.9
4: O1-C2-C3-C4 32°; C2-C3-C4-C5 135°; C4-C5-C6-F7 122°; C2-C3-C8-C9 41°, 1.3
5: O1-C2-C3-C4 118°; C2-C3-C4-C5 -26°; C4-C5-C6-F7 -2°; C2-C3-C8-C9 -94°, 2.5

## O=C[C@H](/C=C\CF)[C@H]1CO1

1: O1-C2-C3-C4 131°; C2-C3-C4-C5 156°; C4-C5-C6-F7 -133°; C2-C3-C8-C9 105°, 0.0
2: O1-C2-C3-C4 -2°; C2-C3-C4-C5 143°; C4-C5-C6-F7 91°; C2-C3-C8-C9 -140°, 2.2
3: O1-C2-C3-C4 -105°; C2-C3-C4-C5 86°; C4-C5-C6-F7 131°; C2-C3-C8-C9 -22°, 3.6
4: O1-C2-C3-C4 -27°; C2-C3-C4-C5 -42°; C4-C5-C6-F7 -33°; C2-C3-C8-C9 -138°, 4.5
5: O1-C2-C3-C4 -127°; C2-C3-C4-C5 97°; C4-C5-C6-F7 -134°; C2-C3-C8-C9 -24°, 7.1

## O=C[C@H](/C=C/CF)CF

1: O1-C2-C3-C4 118°; C2-C3-C4-C5 113°; C4-C5-C6-F7 123°; C2-C3-C8-F9 -175°, 0.0
2: O1-C2-C3-C4 -7°; C2-C3-C4-C5 117°; C4-C5-C6-F7 -124°; C2-C3-C8-F9 62°, 2.5
3: O1-C2-C3-C4 131°; C2-C3-C4-C5 -126°; C4-C5-C6-F7 -121°; C2-C3-C8-F9 -170°, 4.0
4: O1-C2-C3-C4 -7°; C2-C3-C4-C5 -127°; C4-C5-C6-F7 123°; C2-C3-C8-F9 -59°, 6.1
5: O1-C2-C3-C4 -113°; C2-C3-C4-C5 -109°; C4-C5-C6-F7 -122°; C2-C3-C8-F9 56°, 7.5